**Computed heats of reaction (gas phase, 298.15 K, ±0.019 to 0.04 eV)**

reaction: type, ΔH (eV), ΔG (eV)
N#CCNC(=O)c1cccc(C#N)c1 + O -> N#CCN + N#Cc1cccc(C(=O)O)c1: hydrolysis of the C(=O)-N bond, 0.093, 0.030
O=[N+]([O-])c1cnncn1 + 3 [H][H] -> Nc1cnncn1 + 2 O: reduction of the nitro group with hydrogen, -5.471, -5.323
COc1cc(Cc2ccccc2)on1 + O[N+](=O)[O-] -> COc1cc(Cc2cccc([N+](=O)[O-])c2)on1 + O: nitration of the aromatic ring with nitric acid, -1.325, -1.249
CCC=CCl + Cl -> CCC(Cl)CCl: addition of hydrogen chloride to the C=C bond, -0.701, -0.228